Conformers, computed (isolated molecules, atoms numbered as in the SMILES, hydrogens last, ±0.1 kcal/mol)

**C=C[C@@H](N/C=C/CC(=O)O)c1ccc(N)cc1**

| conformer | shape | relative energy (kcal/mol) |
| --- | --- | --- |
| 1 | C1-C2-C3-N4 118°; C2-C3-N4-C5 -176°; C3-N4-C5-C6 143°; C5-C6-C7-C8 -122°; C6-C7-C8-O9 -10° | 0.00 |
| 2 | C1-C2-C3-N4 118°; C2-C3-N4-C5 -177°; C3-N4-C5-C6 144°; C5-C6-C7-C8 -122°; C6-C7-C8-O9 -14° | 0.00 |
| 3 | C1-C2-C3-N4 -13°; C2-C3-N4-C5 -174°; C3-N4-C5-C6 -6°; C5-C6-C7-C8 109°; C6-C7-C8-O9 164° | 0.08 |
| 4 | C1-C2-C3-N4 121°; C2-C3-N4-C5 -64°; C3-N4-C5-C6 -145°; C5-C6-C7-C8 -117°; C6-C7-C8-O9 116° | 0.22 |
| 5 | C1-C2-C3-N4 -12°; C2-C3-N4-C5 -180°; C3-N4-C5-C6 143°; C5-C6-C7-C8 -121°; C6-C7-C8-O9 -8° | 0.25 |

**Nc1ccc(CNC(=O)[C@@H](N)CF)cc1**

| conformer | shape | relative energy (kcal/mol) |
| --- | --- | --- |
| 1 | H16-N1-C2-C3 -26°; C4-C5-C6-N7 104°; C5-C6-N7-C8 92°; C6-N7-C8-O9 4°; N7-C8-C10-N11 23° | 0.00 |
| 2 | H16-N1-C2-C3 157°; C4-C5-C6-N7 119°; C5-C6-N7-C8 98°; C6-N7-C8-O9 6°; N7-C8-C10-N11 13°; hydrogen bond N7-H···N11 2.14 Å | 0.02 |
| 3 | H16-N1-C2-C3 28°; C4-C5-C6-N7 -98°; C5-C6-N7-C8 -88°; C6-N7-C8-O9 -5°; N7-C8-C10-N11 9° | 0.14 |
| 4 | H16-N1-C2-C3 -156°; C4-C5-C6-N7 -113°; C5-C6-N7-C8 -144°; C6-N7-C8-O9 -2°; N7-C8-C10-N11 18° | 0.66 |
| 5 | H16-N1-C2-C3 27°; C4-C5-C6-N7 -89°; C5-C6-N7-C8 170°; C6-N7-C8-O9 -3°; N7-C8-C10-N11 17° | 0.78 |

**N[C@@H]1O[C@@H](OC(=O)[C@@]2(F)CCSC2)C[C@@H]2SCSC[C@@H]12**

| conformer | shape | relative energy (kcal/mol) |
| --- | --- | --- |
| 1 | H21-N1-C2-O3 83°; O3-C4-O5-C6 -86°; C4-O5-C6-O7 -9°; O5-C6-C8-F9 -5°; N1 on C2 equatorial; O5 on C4 axial; S16 on C15 equatorial; C19 on C20 equatorial; C14 on C15 equatorial; C2 on C20 equatorial | 0.00 |
| 2 | H21-N1-C2-O3 -62°; O3-C4-O5-C6 -86°; C4-O5-C6-O7 -6°; O5-C6-C8-F9 -8° | 0.05 |
| 3 | H21-N1-C2-O3 74°; O3-C4-O5-C6 -157°; C4-O5-C6-O7 -2°; O5-C6-C8-F9 -177° | 4.44 |
| 4 | H21-N1-C2-O3 -61°; O3-C4-O5-C6 -155°; C4-O5-C6-O7 -3°; O5-C6-C8-F9 -5° | 4.69 |
| 5 | H21-N1-C2-O3 -69°; O3-C4-O5-C6 -158°; C4-O5-C6-O7 -1°; O5-C6-C8-F9 -8° | 4.76 |

**N[C@@H]1O[C@@H](OC(=O)[C@@]2(F)CCSC2)C[C@H]2SCSC[C@@H]12**

| conformer | shape | relative energy (kcal/mol) |
| --- | --- | --- |
| 1 | H21-N1-C2-O3 -66°; O3-C4-O5-C6 -68°; C4-O5-C6-O7 -13°; O5-C6-C8-F9 75° | 0.00 |
| 2 | H21-N1-C2-O3 55°; O3-C4-O5-C6 -154°; C4-O5-C6-O7 -2°; O5-C6-C8-F9 30° | 0.49 |
| 3 | H21-N1-C2-O3 57°; O3-C4-O5-C6 -81°; C4-O5-C6-O7 -4°; O5-C6-C8-F9 -5° | 0.50 |
| 4 | H21-N1-C2-O3 58°; O3-C4-O5-C6 -156°; C4-O5-C6-O7 -2°; O5-C6-C8-F9 10° | 0.76 |
| 5 | H21-N1-C2-O3 58°; O3-C4-O5-C6 -158°; C4-O5-C6-O7 -1°; O5-C6-C8-F9 -7° | 0.78 |

**N[C@@H]1O[C@@H](OC(=O)[C@@]2(F)CCSC2)C[C@H]2SCSC[C@H]12**

| conformer | shape | relative energy (kcal/mol) |
| --- | --- | --- |
| 1 | H21-N1-C2-O3 68°; O3-C4-O5-C6 -154°; C4-O5-C6-O7 -1°; O5-C6-C8-F9 -178°; N1 on C2 axial; O5 on C4 equatorial; S16 on C15 equatorial; C19 on C20 equatorial; C14 on C15 equatorial; C2 on C20 equatorial | 0.00 |
| 2 | H21-N1-C2-O3 -171°; O3-C4-O5-C6 -82°; C4-O5-C6-O7 -3°; O5-C6-C8-F9 56°; N1 on C2 axial; O5 on C4 equatorial; S16 on C15 equatorial; C19 on C20 equatorial; C14 on C15 equatorial; C2 on C20 equatorial | 0.75 |
| 3 | H21-N1-C2-O3 -54°; O3-C4-O5-C6 -155°; C4-O5-C6-O7 -3°; O5-C6-C8-F9 67°; N1 on C2 axial; O5 on C4 equatorial; S16 on C15 equatorial; C19 on C20 equatorial; C14 on C15 equatorial; C2 on C20 equatorial | 0.79 |
| 4 | H21-N1-C2-O3 -61°; O3-C4-O5-C6 -155°; C4-O5-C6-O7 -1°; O5-C6-C8-F9 -175°; N1 on C2 axial; O5 on C4 equatorial; S16 on C15 equatorial; C19 on C20 equatorial; C14 on C15 equatorial; C2 on C20 equatorial | 0.93 |
| 5 | H21-N1-C2-O3 -177°; O3-C4-O5-C6 -156°; C4-O5-C6-O7 0°; O5-C6-C8-F9 -14°; N1 on C2 axial; O5 on C4 equatorial; S16 on C15 equatorial; C19 on C20 equatorial; C14 on C15 equatorial; C2 on C20 equatorial | 3.29 |

**O=C(Nc1cnno1)[C@@]12CCSC[C@@H]1CCN2**

| conformer | shape | relative energy (kcal/mol) |
| --- | --- | --- |
| 1 | O1-C2-N3-C4 0°; C2-N3-C4-C5 1°; O1-C2-C9-C10 -85° | 0.00 |
| 2 | O1-C2-N3-C4 -2°; C2-N3-C4-C5 3°; O1-C2-C9-C10 101° | 0.52 |
| 3 | O1-C2-N3-C4 0°; C2-N3-C4-C5 0°; O1-C2-C9-C10 110° | 3.56 |